Computed bond strengths (gas phase, 298.15 K, ±2 kJ/mol)

CC(C)(C)c1ccc(Cl)cn1

bond	radicals formed	bond dissociation enthalpy (kJ/mol)
C-C	[CH3] + C[C](C)c1ccc(Cl)cn1	317
C-Cl	CC(C)(C)c1cc[c]cn1 + [Cl]	406
C-C	C[C](C)C + Clc1cc[c]nc1	406
C-H	[CH2]C(C)(C)c1ccc(Cl)cn1 + [H]	429
C-H	CC(C)(C)c1ccc(Cl)[c]n1 + [H]	451
C-H	CC(C)(C)c1[c]cc(Cl)cn1 + [H]	467
C-H	CC(C)(C)c1c[c]c(Cl)cn1 + [H]	475

CC(C)(C)c1ccc(F)cn1

bond	radicals formed	bond dissociation enthalpy (kJ/mol)
C-C	[CH3] + C[C](C)c1ccc(F)cn1	319
C-C	C[C](C)C + Fc1cc[c]nc1	406
C-H	[CH2]C(C)(C)c1ccc(F)cn1 + [H]	428
C-H	CC(C)(C)c1ccc(F)[c]n1 + [H]	449
C-H	CC(C)(C)c1[c]cc(F)cn1 + [H]	467
C-H	CC(C)(C)c1c[c]c(F)cn1 + [H]	478
C-F	CC(C)(C)c1cc[c]cn1 + [F]	526

CC(C)(C)c1ccc(N)cn1

bond	radicals formed	bond dissociation enthalpy (kJ/mol)
C-C	[CH3] + C[C](C)c1ccc(N)cn1	317
N-H	CC(C)(C)c1ccc([NH])cn1 + [H]	377
C-C	C[C](C)C + Nc1cc[c]nc1	404
C-H	[CH2]C(C)(C)c1ccc(N)cn1 + [H]	428
C-N	CC(C)(C)c1cc[c]cn1 + [NH2]	436
C-H	CC(C)(C)c1ccc(N)[c]n1 + [H]	442
C-H	CC(C)(C)c1[c]cc(N)cn1 + [H]	466
C-H	CC(C)(C)c1c[c]c(N)cn1 + [H]	469